## Deprotonation enthalpies of CCCOC(=N)CCN (computed, gas phase, 298.15 K, from a machine-learned potential, ±0.5 kcal/mol)

{"ion_formed": "CCCOC(=N)CC[NH-]", "atom": "N", "deprotonation_enthalpy_kcal_per_mol": 385.0}